Reaction thermochemistry, calculated (gas phase, 298.15 K, ±4 kJ/mol):

reaction,reaction enthalpy (kJ/mol)
Nc1ccc(NC(=S)N[N+](=O)[O-])cc1 + ClCl -> Nc1ccc(NC(=S)N[N+](=O)[O-])c(Cl)c1 + Cl,-121.3
Nc1ccc(NC(=S)N[N+](=O)[O-])cc1 + O[N+](=O)[O-] -> Nc1ccc(NC(=S)N[N+](=O)[O-])cc1[N+](=O)[O-] + O,-131.3
Nc1ccc(NC(=S)N[N+](=O)[O-])cc1 + ClCl -> Nc1ccc(NC(=S)N[N+](=O)[O-])cc1Cl + Cl,-124.4
Nc1ccc(NC(=S)N[N+](=O)[O-])cc1 + O[N+](=O)[O-] -> Nc1ccc(NC(=S)N[N+](=O)[O-])c([N+](=O)[O-])c1 + O,-116.4